Reaction thermochemistry, computed (gas phase, 298.15 K, from a machine-learned potential, ±2 kJ/mol)

| reaction | heat of reaction (kJ/mol) |
| --- | --- |
| CCCBNC(C)=O + C -> CC + CCCBNC=O | 34 |